# Calculated conformers (isolated molecules, atoms numbered as in the SMILES, hydrogens last, from a machine-learned potential, ±0.1 kcal/mol)

## COCC#CCF

| conformer | shape | energy above the lowest (kcal/mol) |
| --- | --- | --- |
| 1 | C1-O2-C3-C4 67° | 0.00 |
| 2 | C1-O2-C3-C4 179° | 1.58 |

## CC(=O)CC(=O)/C=C\CC#N

| conformer | shape | energy above the lowest (kcal/mol) |
| --- | --- | --- |
| 1 | C1-C2-C4-C5 89°; C2-C4-C5-O6 -102°; C4-C5-C7-C8 170°; C7-C8-C9-C10 -162° | 0.00 |
| 2 | C1-C2-C4-C5 87°; C2-C4-C5-O6 -104°; C4-C5-C7-C8 174°; C7-C8-C9-C10 -174° | 0.01 |
| 3 | C1-C2-C4-C5 -172°; C2-C4-C5-O6 113°; C4-C5-C7-C8 -175°; C7-C8-C9-C10 176° | 0.67 |

## CO[C@@](N)(C#N)CN

| conformer | shape | energy above the lowest (kcal/mol) |
| --- | --- | --- |
| 1 | C1-O2-C3-N4 -57°; O2-C3-N4-H12 153°; O2-C3-C7-N8 68°; C3-C7-N8-H16 -73° | 0.00 |
| 2 | C1-O2-C3-N4 -57°; O2-C3-N4-H12 88°; O2-C3-C7-N8 180°; C3-C7-N8-H16 -163°; hydrogen bond N4-H···N8 2.29 Å | 0.24 |
| 3 | C1-O2-C3-N4 -62°; O2-C3-N4-H12 163°; O2-C3-C7-N8 -59°; C3-C7-N8-H16 53° | 0.89 |
| 4 | C1-O2-C3-N4 -62°; O2-C3-N4-H12 -177°; O2-C3-C7-N8 -180°; C3-C7-N8-H16 -160° | 1.24 |
| 5 | C1-O2-C3-N4 -65°; O2-C3-N4-H12 -51°; O2-C3-C7-N8 -57°; C3-C7-N8-H16 -173° | 1.59 |

## Cc1cccc(C(=O)c2ncc(B(O)O)[nH]2)c1CCc1ncon1

| conformer | shape | energy above the lowest (kcal/mol) |
| --- | --- | --- |
| 1 | C5-C6-C7-O8 145°; C6-C7-C9-N10 -10°; C11-C12-B13-O14 179°; C12-B13-O14-H32 180°; C12-B13-O15-H33 0° | 0.00 |
| 2 | C5-C6-C7-O8 61°; C6-C7-C9-N10 3°; C11-C12-B13-O14 178°; C12-B13-O14-H32 180°; C12-B13-O15-H33 -1° | 0.71 |
| 3 | C5-C6-C7-O8 141°; C6-C7-C9-N10 -7°; C11-C12-B13-O14 -1°; C12-B13-O14-H32 180°; C12-B13-O15-H33 180° | 1.65 |
| 4 | C5-C6-C7-O8 141°; C6-C7-C9-N10 -6°; C11-C12-B13-O14 1°; C12-B13-O14-H32 -180°; C12-B13-O15-H33 -180° | 2.26 |
| 5 | C5-C6-C7-O8 49°; C6-C7-C9-N10 5°; C11-C12-B13-O14 180°; C12-B13-O14-H32 -180°; C12-B13-O15-H33 180° | 4.04 |

## CC(C)(C)[C@@H]1c2nncnc2C[C@@H]1CN

| conformer | shape | energy above the lowest (kcal/mol) |
| --- | --- | --- |
| 1 | C1-C2-C5-C6 52°; C12-C13-C14-N15 -53°; C13-C14-N15-H32 -78° | 0.00 |
| 2 | C1-C2-C5-C6 -72°; C12-C13-C14-N15 61°; C13-C14-N15-H32 70° | 0.04 |
| 3 | C1-C2-C5-C6 -71°; C12-C13-C14-N15 63°; C13-C14-N15-H32 54° | 1.08 |
| 4 | C1-C2-C5-C6 -175°; C12-C13-C14-N15 58°; C13-C14-N15-H32 67° | 1.31 |
| 5 | C1-C2-C5-C6 -57°; C12-C13-C14-N15 163°; C13-C14-N15-H32 70° | 1.77 |

## CC(C)(C)[C@@H]1c2nncnc2C[C@H]1CN

| conformer | shape | energy above the lowest (kcal/mol) |
| --- | --- | --- |
| 1 | C1-C2-C5-C6 -177°; C12-C13-C14-N15 -62°; C13-C14-N15-H32 -70° | 0.00 |
| 2 | C1-C2-C5-C6 -178°; C12-C13-C14-N15 56°; C13-C14-N15-H32 74° | 0.26 |
| 3 | C1-C2-C5-C6 -59°; C12-C13-C14-N15 -67°; C13-C14-N15-H32 73° | 0.95 |
| 4 | C1-C2-C5-C6 170°; C12-C13-C14-N15 -62°; C13-C14-N15-H32 58° | 1.86 |